## Bonds broken and formed (calculated, isolated molecules, 298.15 K, bond dissociation enthalpies in kcal/mol, machine-learned potential, ±0.5 kcal/mol)

O=C(O)c1ccc(CCl)[nH]1 + OO -> O=C(O)c1ccc(C(O)Cl)[nH]1 + O: ΔH -66.1 kcal/mol
  broken: C-H in O=C(O)c1ccc(CCl)[nH]1 83.8, O-O in OO 50.1
  formed: C-O in O=C(O)c1ccc(C(O)Cl)[nH]1 81.4, H-O in O 118.6

O=C(O)c1ccc(F)[nH]1 + OO -> Oc1ccc(F)[nH]1 + O=C(O)O: ΔH -57.7 kcal/mol
  broken: C-C in O=C(O)c1ccc(F)[nH]1 118.5, O-O in OO 50.1
  formed: C-O in Oc1ccc(F)[nH]1 115.1, C-O in O=C(O)O 111.2